Distorted molecules: computed forces (eV/Å, ±0.009) and positions (Å); atoms in the order of the SMILES, hydrogens last

CS(=O)(=O)[C@H]1C[C@H]1c1ccc([N+](=O)[O-])cc1

Energy above the relaxed shape: 1.35 eV

{"atoms": ["C", "S", "O", "O", "C", "C", "C", "C", "C", "C", "C", "N", "O", "O", "C", "C", "H", "H", "H", "H", "H", "H", "H", "H", "H", "H", "H"],
 "forces": [[0.84, 2.83, 1.28], [-3.45, -0.06, 0.9], [0.98, -1.87, -0.52], [1.97, 1.19, -0.24], [-0.15, 1.0, -1.19], [2.24, 0.48, -1.43], [-2.75, -1.05, -1.78], [3.88, 1.98, 1.62], [-1.02, -0.15, -0.74], [-3.69, -1.02, 2.32], [-0.81, 1.03, 1.48], [3.74, 0.42, -0.8], [-2.35, -0.01, 1.27], [-0.56, -0.26, -0.39], [0.34, -1.03, -3.22], [-3.93, -0.23, 2.51], [-0.48, 0.48, -0.46], [0.61, -2.25, -0.65], [-0.78, -0.8, -0.27], [0.53, 0.26, 0.66], [1.4, 0.29, 2.35], [-3.32, -1.09, -0.29], [1.57, -0.17, 0.42], [1.77, 0.76, 0.01], [2.4, -0.34, -2.42], [0.26, -0.13, 0.4], [0.77, -0.26, -0.85]],
 "positions": [[-0.2, 2.44, -0.9], [-0.8, 2.44, 0.75], [-1.06, 3.83, 1.14], [-1.96, 1.52, 0.82], [0.48, 1.76, 1.75], [0.14, 0.75, 2.76], [0.99, 0.36, 1.6], [0.49, -0.58, 0.46], [1.43, -0.85, -0.52], [1.15, -1.64, -1.62], [-0.11, -2.3, -1.6], [-0.56, -3.17, -2.7], [0.34, -3.32, -3.6], [-1.64, -3.7, -2.64], [-1.03, -2.08, -0.52], [-0.67, -1.21, 0.45], [-1.0, 2.91, -1.43], [-0.06, 1.49, -1.27], [0.7, 3.11, -0.9], [1.19, 2.55, 1.86], [0.57, 0.83, 3.68], [-0.82, 0.47, 2.83], [2.02, 0.29, 1.73], [2.32, -0.32, -0.48], [1.74, -1.88, -2.39], [-2.03, -2.49, -0.65], [-1.42, -0.99, 1.25]]}

Bond to hydrogen, length, relaxed length, force on H away from its neighbour:
C1–H17 1.07 1.08 0.80
C1–H18 1.03 1.09 2.39
C1–H19 1.12 1.08 -1.10
C5–H20 1.07 1.08 0.61
C6–H21 1.02 1.07 2.74
C6–H22 1.00 1.09 3.46
C7–H23 1.04 1.08 1.62
C9–H24 1.04 1.08 1.91
C10–H25 1.00 1.08 3.36
C15–H26 1.09 1.07 -0.24
C16–H27 1.12 1.08 -1.18

CO/C(CC(N)=O)=N\Cc1ccco1

Energy above the relaxed shape: 1.43 eV

{"atoms": ["C", "O", "C", "C", "C", "N", "O", "N", "C", "C", "C", "C", "C", "O", "H", "H", "H", "H", "H", "H", "H", "H", "H", "H", "H", "H"],
 "forces": [[3.22, 0.33, 1.09], [-1.41, -1.9, 1.27], [0.8, 4.47, -1.78], [-3.58, 2.38, 1.01], [-1.1, -2.42, -5.01], [2.04, -4.16, -0.92], [-1.0, 3.9, 2.05], [3.38, -4.27, -0.86], [-2.45, -1.11, -2.31], [1.92, 2.02, -0.1], [-0.7, -1.92, 1.73], [-0.66, -0.15, -0.75], [2.44, -0.48, 3.02], [-0.95, 0.07, -0.64], [-1.02, -0.14, 0.88], [0.11, 0.02, -1.23], [-1.96, 0.21, -0.94], [0.68, 0.47, 0.22], [1.28, -1.33, 0.67], [0.83, 0.12, 1.65], [-1.07, 2.17, 1.4], [0.09, -0.5, 1.49], [-0.22, 0.89, 0.3], [0.04, 0.77, -0.83], [-0.27, -0.28, 0.04], [-0.46, 0.84, -1.46]],
 "positions": [[-1.05, 2.33, -1.31], [-0.5, 1.01, -1.42], [-1.23, -0.04, -0.74], [-2.39, 0.29, 0.03], [-1.99, 0.75, 1.53], [-1.33, -0.19, 2.13], [-2.34, 1.79, 1.91], [-0.86, -1.19, -0.71], [0.48, -1.49, -1.38], [1.58, -1.27, -0.5], [2.54, -0.26, -0.49], [3.29, -0.48, 0.73], [2.7, -1.57, 1.29], [1.72, -2.09, 0.57], [-0.19, 2.92, -1.75], [-1.26, 2.59, -0.24], [-1.83, 2.46, -1.97], [-3.06, -0.6, 0.06], [-3.05, 1.15, -0.38], [-0.95, 0.04, 3.0], [-0.93, -1.02, 1.57], [0.57, -0.93, -2.37], [0.46, -2.58, -1.66], [2.63, 0.52, -1.18], [4.13, 0.11, 1.09], [2.97, -2.14, 2.23]]}

Bond to hydrogen, length, relaxed length, force on H away from its neighbour:
C1–H15 1.13 1.08 -1.19
C1–H16 1.12 1.09 -1.19
C1–H17 1.03 1.08 2.11
C4–H18 1.11 1.09 -0.78
C4–H19 1.16 1.08 -1.95
N6–H20 0.98 1.00 1.82
N6–H21 1.08 1.01 -2.79
C9–H22 1.14 1.09 -1.53
C9–H23 1.13 1.09 -0.93
C11–H24 1.05 1.07 1.13
C12–H25 1.09 1.08 -0.35
C13–H26 1.13 1.08 -1.75

CC(C)[C@H]1O[C@H]1C(F)(F)F

Energy above the relaxed shape: 3.23 eV

{"atoms": ["C", "C", "C", "C", "O", "C", "C", "F", "F", "F", "H", "H", "H", "H", "H", "H", "H", "H", "H"],
 "forces": [[-6.69, -4.61, 8.61], [2.31, -0.01, -1.39], [0.36, 2.69, 0.0], [0.6, -0.06, -5.09], [-5.87, 0.65, -0.73], [8.26, 0.35, 5.75], [1.76, 0.79, -6.69], [-0.74, -2.54, 1.6], [-3.4, 1.05, -0.08], [0.36, 2.21, 4.14], [1.06, 3.03, -0.16], [2.66, -1.04, -2.05], [1.71, 2.15, -6.37], [-0.76, -0.69, 1.15], [-0.06, -0.01, 0.51], [-0.65, -0.84, 0.3], [-0.26, -1.26, -0.56], [-0.03, -1.18, 0.9], [-0.64, -0.69, 0.16]],
 "positions": [[-1.33, -0.64, -1.62], [-0.32, -0.58, -0.53], [0.96, -1.41, -0.92], [0.05, 0.83, -0.29], [-0.88, 1.69, 0.33], [0.26, 1.53, 0.88], [0.47, 0.76, 2.34], [-0.57, 0.0, 2.41], [1.76, 0.11, 2.48], [0.38, 1.72, 3.13], [-1.73, -1.84, -1.63], [-2.35, -0.11, -1.11], [-1.13, -0.44, -2.52], [-0.7, -0.97, 0.37], [1.77, -1.27, -0.21], [1.4, -0.96, -1.85], [0.73, -2.43, -0.95], [0.41, 1.4, -1.21], [0.97, 2.4, 0.87]]}

Bond to hydrogen, length, relaxed length, force on H away from its neighbour:
C1–H11 1.26 1.09 -3.21
C1–H12 1.26 1.09 -3.43
C1–H13 0.94 1.09 6.90
C2–H14 1.05 1.09 1.51
C3–H15 1.09 1.09 0.29
C3–H16 1.12 1.09 -0.84
C3–H17 1.05 1.09 1.30
C4–H18 1.14 1.09 -1.33
C6–H19 1.12 1.09 -0.94

C=CC(C=C)OC/C=C\CN

Energy above the relaxed shape: 0.29 eV

{"atoms": ["C", "C", "C", "C", "C", "O", "C", "C", "C", "C", "N", "H", "H", "H", "H", "H", "H", "H", "H", "H", "H", "H", "H", "H", "H", "H"],
 "forces": [[0.84, -0.3, 0.68], [0.04, -0.53, -1.25], [-1.72, 0.87, -1.94], [-0.01, -1.68, 2.68], [-1.22, 0.13, -2.71], [-0.78, 0.65, 0.85], [0.95, 0.32, -0.82], [-0.03, 0.04, -0.68], [-0.38, -0.39, 0.32], [0.14, -0.97, -0.43], [-1.59, 0.41, -0.14], [-0.1, -0.08, 0.02], [-0.19, 0.24, 0.53], [-0.05, 0.22, 0.15], [1.03, 0.35, 0.35], [0.39, 0.35, -0.06], [-0.31, -0.52, 0.41], [0.97, 0.78, 0.57], [0.21, -0.04, 0.08], [0.0, -0.55, 0.6], [-0.05, -0.22, 0.33], [0.38, 0.5, -0.1], [0.19, 0.33, 0.0], [-0.37, 0.34, 0.19], [1.15, -0.74, 0.27], [0.52, 0.5, 0.1]],
 "positions": [[-2.95, 1.37, -1.69], [-2.41, 1.1, -0.47], [-1.23, 0.15, -0.24], [-1.65, -0.98, 0.57], [-1.16, -1.26, 1.82], [-0.8, -0.31, -1.54], [0.47, -0.89, -1.47], [1.54, 0.18, -1.36], [2.38, 0.39, -0.35], [2.42, -0.33, 0.97], [2.17, 0.51, 2.12], [-3.76, 2.07, -1.79], [-2.53, 0.92, -2.6], [-2.85, 1.49, 0.43], [-0.49, 0.72, 0.25], [-2.44, -1.64, 0.18], [-1.5, -2.1, 2.36], [-0.41, -0.67, 2.25], [0.58, -1.42, -2.41], [0.54, -1.6, -0.67], [1.61, 0.83, -2.24], [3.08, 1.19, -0.43], [1.68, -1.15, 0.97], [3.4, -0.82, 1.07], [1.32, 1.11, 1.94], [2.93, 1.14, 2.27]]}

Bond to hydrogen, length, relaxed length, force on H away from its neighbour:
C1–H12 1.08 1.08 0.02
C1–H13 1.10 1.08 -0.61
C2–H14 1.08 1.09 0.23
C3–H15 1.05 1.10 1.07
C4–H16 1.10 1.08 -0.47
C5–H17 1.05 1.08 0.72
C5–H18 1.05 1.08 1.37
C7–H19 1.08 1.09 -0.03
C7–H20 1.07 1.09 0.81
C8–H21 1.10 1.08 -0.40
C9–H22 1.07 1.09 0.63
C10–H23 1.10 1.09 -0.37
C10–H24 1.10 1.08 -0.46
N11–H25 1.06 1.02 -1.39
N11–H26 1.00 1.01 0.73

CN(/C=C/c1ccccc1)Cc1cccs1

Energy above the relaxed shape: 4.83 eV

{"atoms": ["C", "N", "C", "C", "C", "C", "C", "C", "C", "C", "C", "C", "C", "C", "C", "S", "H", "H", "H", "H", "H", "H", "H", "H", "H", "H", "H", "H", "H", "H", "H"],
 "forces": [[-2.37, -0.35, -6.26], [-0.02, -0.19, 1.14], [-0.58, 0.44, 0.67], [-0.24, -7.62, -2.47], [-5.3, -0.7, 7.23], [1.99, -8.44, -6.92], [3.58, 7.59, 0.48], [-1.79, 1.55, 0.95], [4.02, -2.07, -4.18], [-3.62, 0.4, 1.94], [0.7, 4.02, 1.98], [-2.39, -3.16, -3.05], [5.53, 8.73, 6.81], [-1.56, 3.59, -2.09], [0.01, -1.53, -1.67], [0.37, -0.47, 1.88], [-0.08, 0.58, 4.62], [2.35, -0.62, 1.25], [0.8, 0.69, 0.07], [0.18, 0.17, -0.13], [1.32, 2.28, -0.32], [0.3, 1.63, 0.7], [-0.15, 0.68, 0.27], [-0.15, -0.7, 0.18], [-1.67, 1.62, 2.56], [2.53, 1.17, -1.66], [0.11, -0.49, -0.44], [-1.15, -1.23, -0.11], [-2.94, -6.39, -4.32], [0.14, -1.23, 0.98], [0.06, 0.04, -0.1]],
 "positions": [[-1.68, -1.83, -0.71], [-0.43, -1.35, -1.32], [-0.13, 0.02, -1.06], [-0.89, 1.04, -0.42], [-0.55, 2.39, -0.51], [0.38, 2.99, -1.15], [0.71, 4.19, -1.07], [0.22, 4.96, -0.04], [-0.86, 4.45, 0.8], [-1.13, 3.1, 0.57], [0.7, -2.4, -1.17], [1.04, -2.72, 0.33], [0.74, -4.02, 0.81], [1.22, -4.07, 2.25], [1.51, -2.78, 2.74], [1.52, -1.58, 1.43], [-1.71, -1.79, 0.28], [-2.65, -1.31, -1.2], [-1.92, -2.89, -0.98], [0.85, 0.25, -1.46], [-1.82, 0.49, -0.01], [0.74, 2.26, -1.96], [1.49, 4.5, -1.75], [0.5, 6.03, 0.01], [-1.2, 5.11, 1.48], [-2.04, 2.59, 1.22], [0.4, -3.28, -1.69], [1.61, -1.83, -1.57], [0.41, -4.77, 0.38], [0.95, -4.86, 2.87], [1.75, -2.49, 3.76]]}

Bond to hydrogen, length, relaxed length, force on H away from its neighbour:
C1–H17 0.99 1.10 4.64
C1–H18 1.20 1.08 -2.67
C1–H19 1.12 1.09 -0.84
C3–H20 1.08 1.09 0.25
C4–H21 1.16 1.08 -2.26
C6–H22 1.15 1.08 -1.44
C7–H23 1.08 1.08 -0.08
C8–H24 1.11 1.07 -0.71
C9–H25 1.01 1.08 3.36
C10–H26 1.23 1.08 -3.24
C11–H27 1.07 1.09 0.59
C11–H28 1.15 1.09 -1.49
C13–H29 0.93 1.09 8.23
C14–H30 1.04 1.08 1.48
C15–H31 1.09 1.07 -0.07

O=COCCF

Energy above the relaxed shape: 0.79 eV

{"atoms": ["O", "C", "O", "C", "C", "F", "H", "H", "H", "H", "H"],
 "forces": [[-1.32, -0.85, -0.86], [-3.22, 5.74, 0.69], [5.68, -4.7, 0.18], [-0.41, 0.01, 1.57], [-1.4, -3.75, -2.19], [-0.07, 1.4, 1.04], [-0.27, -0.12, -0.25], [-0.46, 0.86, -0.47], [0.08, -0.56, -0.02], [-0.73, 0.78, -0.51], [2.13, 1.2, 0.83]],
 "positions": [[-1.84, 0.91, 0.19], [-1.79, -0.31, -0.03], [-0.74, -0.89, 0.18], [0.47, -0.2, 0.58], [1.21, 0.47, -0.52], [1.74, -0.58, -1.37], [-2.62, -0.94, -0.3], [1.08, -1.01, 1.07], [0.19, 0.59, 1.29], [0.54, 0.99, -1.16], [1.94, 1.1, -0.17]]}

Bond to hydrogen, length, relaxed length, force on H away from its neighbour:
C2–H7 1.08 1.09 0.34
C4–H8 1.13 1.09 -1.07
C4–H9 1.10 1.09 -0.44
C5–H10 1.06 1.09 1.15
C5–H11 1.03 1.09 2.54